**Conformers of FC(F)c1cc(OC(F)(F)F)c2[nH]nnc2c1 (calculated, gas phase, atoms numbered as in the SMILES, hydrogens last, machine-learned potential, ±0.1 kcal/mol)**

conformer: shape | ΔE (kcal/mol)
- 1: F1-C2-C4-C5 -165°; C5-C6-O7-C8 100°; C6-O7-C8-F9 -58° | 0.00
- 2: F1-C2-C4-C5 46°; C5-C6-O7-C8 -1°; C6-O7-C8-F9 -179° | 0.31